Computed enthalpies of homolysis (isolated molecules, 298.15 K, ±0.02 eV):

**C=CCCC(=NCC=O)OC**

bond: radicals formed; enthalpy of homolysis (eV)
- C-H: [CH]=CCCC(=NCC=O)OC + [H] (hydrogen atom); 4.830
- C-H: C=[C]CCC(=NCC=O)OC + [H] (hydrogen atom); 4.666
- C-C: [CH]=C (vinyl radical) + [CH2]CC(=NCC=O)OC; 4.381
- C-H: [CH2]OC(CCC=C)=NCC=O + [H] (hydrogen atom); 4.304
- C-O: C=CCC[C]=NCC=O + C[O] (methoxy radical); 4.195
- C-C: [CH2]CC=C + CO[C]=NCC=O; 4.131
- C-H: C=CC[CH]C(=NCC=O)OC + [H] (hydrogen atom); 4.061
- C-H: C=CCCC(=NC[C]=O)OC + [H] (hydrogen atom); 3.852
- C-H: C=C[CH]CC(=NCC=O)OC + [H] (hydrogen atom); 3.754
- C-H: C=CCCC(=N[CH]C=O)OC + [H] (hydrogen atom); 3.455
- C-O: C=CCCC([O])=NCC=O + [CH3] (methyl radical); 3.155
- C-N: C=CCCC(=[N])OC + [CH2]C=O; 3.138
- C-C: [CH2]N=C(CCC=C)OC + [CH]=O (formyl radical); 3.138
- C-C: [CH2]C=C (allyl radical) + [CH2]C(=NCC=O)OC; 2.966

**C=CCCC(=NCCC(C)=O)OC**

- C-H: [CH]=CCCC(=NCCC(C)=O)OC + [H] (hydrogen atom); 4.812
- C-H: C=[C]CCC(=NCCC(C)=O)OC + [H] (hydrogen atom); 4.649
- C-C: [CH]=C (vinyl radical) + [CH2]CC(=NCCC(C)=O)OC; 4.392
- C-H: [CH2]OC(CCC=C)=NCCC(C)=O + [H] (hydrogen atom); 4.309
- C-O: C=CCC[C]=NCCC(C)=O + C[O] (methoxy radical); 4.179
- C-H: [CH2]C(=O)CCN=C(CCC=C)OC + [H] (hydrogen atom); 4.146
- C-C: [CH2]CC=C + CO[C]=NCCC(C)=O; 4.107
- C-H: C=CC[CH]C(=NCCC(C)=O)OC + [H] (hydrogen atom); 4.077
- C-H: C=CCCC(=NC[CH]C(C)=O)OC + [H] (hydrogen atom); 4.014
- C-H: C=CCCC(=N[CH]CC(C)=O)OC + [H] (hydrogen atom); 3.839
- C-H: C=C[CH]CC(=NCCC(C)=O)OC + [H] (hydrogen atom); 3.724
- C-C: [CH2]CN=C(CCC=C)OC + C[C]=O (acetyl radical); 3.694
- C-C: C=CCCC(=NCC[C]=O)OC + [CH3] (methyl radical); 3.673
- C-N: C=CCCC(=[N])OC + [CH2]CC(C)=O; 3.487
- C-C: [CH2]N=C(CCC=C)OC + [CH2]C(C)=O; 3.218
- C-O: C=CCCC([O])=NCCC(C)=O + [CH3] (methyl radical); 3.144
- C-C: [CH2]C=C (allyl radical) + [CH2]C(=NCCC(C)=O)OC; 2.964

**C=CCCN=C(CB(O)O)OC**

- B-O: C=CCCN=C(C[B]O)OC + [OH] (hydroxyl radical); 6.528
- O-H: C=CCCN=C(CB([O])O)OC + [H] (hydrogen atom); 5.041
- C-H: [CH]=CCCN=C(CB(O)O)OC + [H] (hydrogen atom); 4.834
- C-H: C=[C]CCN=C(CB(O)O)OC + [H] (hydrogen atom); 4.669
- C-C: [CH]=C (vinyl radical) + [CH2]CN=C(CB(O)O)OC; 4.394
- C-B: [CH2]C(=NCCC=C)OC + O[B]O; 4.376
- C-H: [CH2]OC(CB(O)O)=NCCC=C + [H] (hydrogen atom); 4.275
- C-O: C=CCCN=[C]CB(O)O + C[O] (methoxy radical); 4.080
- C-C: C=CCCN=[C]OC + [CH2]B(O)O; 4.054
- C-H: C=CCCN=C([CH]B(O)O)OC + [H] (hydrogen atom); 3.861
- C-H: C=CC[CH]N=C(CB(O)O)OC + [H] (hydrogen atom); 3.850
- C-H: C=C[CH]CN=C(CB(O)O)OC + [H] (hydrogen atom); 3.712
- C-N: [CH2]CC=C + COC(=[N])CB(O)O; 3.511
- C-O: C=CCCN=C([O])CB(O)O + [CH3] (methyl radical); 3.075
- C-C: [CH2]C=C (allyl radical) + [CH2]N=C(CB(O)O)OC; 2.817

**C=CCCN=C(CC(F)F)OC**

- C-F: C=CCCN=C(C[CH]F)OC + [F] (fluorine atom); 5.264
- C-H: [CH]=CCCN=C(CC(F)F)OC + [H] (hydrogen atom); 4.830
- C-H: C=[C]CCN=C(CC(F)F)OC + [H] (hydrogen atom); 4.660
- C-H: C=CCCN=C(C[C](F)F)OC + [H] (hydrogen atom); 4.445
- C-C: [CH]=C (vinyl radical) + [CH2]CN=C(CC(F)F)OC; 4.408
- C-H: [CH2]OC(CC(F)F)=NCCC=C + [H] (hydrogen atom); 4.323
- C-O: C=CCCN=[C]CC(F)F + C[O] (methoxy radical); 4.201
- C-H: C=CCCN=C([CH]C(F)F)OC + [H] (hydrogen atom); 4.173
- C-C: C=CCCN=[C]OC + [CH2]C(F)F; 4.147
- C-H: C=CC[CH]N=C(CC(F)F)OC + [H] (hydrogen atom); 3.865
- C-C: [CH2]C(=NCCC=C)OC + F[CH]F; 3.843
- C-H: C=C[CH]CN=C(CC(F)F)OC + [H] (hydrogen atom); 3.744
- C-N: [CH2]CC=C + COC(=[N])CC(F)F; 3.560
- C-O: C=CCCN=C([O])CC(F)F + [CH3] (methyl radical); 3.161
- C-C: [CH2]C=C (allyl radical) + [CH2]N=C(CC(F)F)OC; 2.832